Reaction enthalpies from bond strengths, computed (gas phase, 298.15 K, bond dissociation enthalpies in kJ/mol, machine-learned potential, ±2 kJ/mol):

C=CC(F)C=O + chloromethane, CCl -> CC(F)C=O + vinyl chloride, C=CCl
Broken: C-C in C=CC(F)C=O 382.5, C-Cl in chloromethane, CCl 349.7
Formed: C-C in CC(F)C=O 345.9, C-Cl in vinyl chloride, C=CCl 396.0
ΔH = 732.2 - 741.9 = -9.7 kJ/mol

C#CC1CCC(=O)C(C(F)(F)F)C1 + methane, C -> propyne, C#CC + O=C1CCCCC1C(F)(F)F
Broken: C-C in C#CC1CCC(=O)C(C(F)(F)F)C1 517.4, C-H in methane, C 438.0
Formed: C-C in propyne, C#CC 528.0, C-H in O=C1CCCCC1C(F)(F)F 416.9
ΔH = 955.4 - 944.9 = 10.5 kJ/mol